Calculated acidities (gas phase, 298.15 K, ±2 kJ/mol)

C=COC(C=CC(C)C)S(C)(=O)=O

ion formed,atom,deprotonation enthalpy (kJ/mol)
C=CO[C-](C=CC(C)C)S(C)(=O)=O,C,1476
C=COC(C=CC(C)C)S([CH2-])(=O)=O,C,1505

OB(O)CF

ion formed,atom,deprotonation enthalpy (kJ/mol)
[O-]B(O)CF,O,1488

CC(=O)OCC(=O)S

ion formed,atom,deprotonation enthalpy (kJ/mol)
CC(=O)OCC(=O)[S-],S,1374
CC(=O)O[CH-]C(=O)S,C,1469
[CH2-]C(=O)OCC(=O)S,C,1491

OCCc1ccccn1

ion formed,atom,deprotonation enthalpy (kJ/mol)
[O-]CCc1ccccn1,O,1556

COC(=O)C1CC(N)OC1=O

ion formed,atom,deprotonation enthalpy (kJ/mol)
COC(=O)[C-]1CC(N)OC1=O,C,1438

COC(=O)C1CCN(OC)CC1

ion formed,atom,deprotonation enthalpy (kJ/mol)
COC(=O)[C-]1CCN(OC)CC1,C,1539

COCC(=O)N=CCCO

ion formed,atom,deprotonation enthalpy (kJ/mol)
CO[CH-]C(=O)N=CCCO,C,1473
COCC(=O)N=CCC[O-],O,1527

COc1ccc(C(O)=CC(=O)CC(C)=O)cc1

ion formed,atom,deprotonation enthalpy (kJ/mol)
COc1ccc(C(O)=CC(=O)[CH-]C(C)=O)cc1,C,1395
COc1ccc(C([O-])=CC(=O)CC(C)=O)cc1,O,1402
[CH2-]C(=O)CC(=O)C=C(O)c1ccc(OC)cc1,C,1490